# Computed electron affinities of radicals (isolated molecules, 298.15 K, ±0.5 kcal/mol)

radical	anion	electron affinity (kcal/mol)
[CH2]C(=O)OC(Cl)CCC(N)=O	[CH2-]C(=O)OC(Cl)CCC(N)=O	64.7
CC(=O)OC(Cl)C[CH]C(N)=O	CC(=O)OC(Cl)C[CH-]C(N)=O	45.4
CC(=O)OC(Cl)CCC([NH])=O	CC(=O)OC(Cl)CCC([NH-])=O	75.8